Calculated electron affinities of radicals (isolated molecules, 298.15 K, from a machine-learned potential, ±0.5 kcal/mol)

| radical | anion | electron affinity (kcal/mol) |
| --- | --- | --- |
| O=C([CH]O)Nc1cccc(Cl)c1 | O=C([CH-]O)Nc1cccc(Cl)c1 | 36.5 |
| O=C(CO)[N]c1cccc(Cl)c1 | O=C(CO)[N-]c1cccc(Cl)c1 | 76.3 |
| [C]#Cc1ccc(-c2ccco2)[nH]1 | [C-]#Cc1ccc(-c2ccco2)[nH]1 | 64.8 |
| C#CC1=CC=C(c2ccco2)[N]1 | C#Cc1ccc(-c2ccco2)[n-]1 | 56.7 |
| O=C(C=CC[S])CF | O=C(C=CC[S-])CF | 61.5 |
| O=C([CH]F)C=CCS | O=C(C=CCS)[CH-]F | 49.1 |